Conformers (computed, gas phase, atoms numbered as in the SMILES, hydrogens last, machine-learned potential, ±0.4 kJ/mol):

**CC(=O)C/C=C(\C)Br**

conformer	shape	ΔE (kJ/mol)
1	C1-C2-C4-C5 70°; C2-C4-C5-C6 78°	0.00
2	C1-C2-C4-C5 -79°; C2-C4-C5-C6 108°	1.15
3	C1-C2-C4-C5 -176°; C2-C4-C5-C6 137°	2.28
4	C1-C2-C4-C5 175°; C2-C4-C5-C6 -132°	2.33

17
CC(=O)C/C=C(\C)Br conformer 1, 0.00 kJ/mol
C 1.3891 -1.4307 1.3879
C 0.0051 -0.8718 1.1929
O -0.9778 -1.5776 1.1498
C -0.1046 0.6353 1.0250
C 0.4667 1.0614 -0.3057
C -0.1872 0.9157 -1.4582
C -1.5468 0.3437 -1.6728
Br 0.6661 1.4943 -3.0568
H 2.0657 -1.0376 0.6295
H 1.7692 -1.1145 2.3603
H 1.3634 -2.5144 1.3422
H 0.4517 1.1281 1.8229
H -1.1538 0.9049 1.1173
H 1.4626 1.4820 -0.3192
H -1.4915 -0.5033 -2.3557
H -2.2030 1.0873 -2.1242
H -1.9749 -0.0028 -0.7351

17
CC(=O)C/C=C(\C)Br conformer 2, 1.15 kJ/mol
C 1.9422 -0.5827 -0.6649
C 0.7798 -1.5336 -0.7772
O 0.9245 -2.7316 -0.8554
C -0.6079 -0.9059 -0.7640
C -0.9895 -0.5685 0.6498
C -1.0528 0.6612 1.1600
C -0.8006 1.9693 0.4895
Br -1.5279 0.8459 2.9938
H 1.7834 0.1126 0.1591
H 2.8647 -1.1352 -0.5192
H 2.0106 0.0065 -1.5807
H -0.6144 -0.0208 -1.3981
H -1.3032 -1.6386 -1.1694
H -1.1981 -1.4109 1.2963
H -1.6924 2.5933 0.5310
H -0.5161 1.8324 -0.5510
H -0.0022 2.5065 1.0005

17
CC(=O)C/C=C(\C)Br conformer 3, 2.28 kJ/mol
C 2.5919 -0.6422 -1.1404
C 1.7781 -0.0944 0.0035
O 2.2539 0.6387 0.8390
C 0.3243 -0.5368 0.0490
C -0.4481 0.1132 1.1512
C -1.6769 0.6112 1.0317
C -2.5622 0.6588 -0.1679
Br -2.4836 1.3818 2.5752
H 2.1708 -0.3051 -2.0880
H 3.6200 -0.3063 -1.0550
H 2.5541 -1.7316 -1.1401
H -0.1165 -0.3627 -0.9327
H 0.3357 -1.6252 0.1787
H 0.0527 0.1772 2.1069
H -3.4747 0.0918 0.0140
H -2.0670 0.2451 -1.0433
H -2.8524 1.6866 -0.3818

17
CC(=O)C/C=C(\C)Br conformer 4, 2.33 kJ/mol
C -1.5221 -0.0787 -2.4475
C -0.4386 0.5545 -1.6136
O 0.4641 1.1911 -2.1048
C -0.5624 0.3545 -0.1110
C 0.6079 0.8953 0.6445
C 1.2789 0.2394 1.5889
C 1.0624 -1.1391 2.1162
Br 2.7410 1.1279 2.4262
H -1.5053 -1.1607 -2.3138
H -2.5013 0.2713 -2.1197
H -1.3727 0.1639 -3.4945
H -0.7373 -0.7038 0.0809
H -1.4818 0.8672 0.1938
H 0.9232 1.8941 0.3775
H 0.2267 -1.6270 1.6203
H 0.8599 -1.1072 3.1861
H 1.9574 -1.7426 1.9703

**CC(=O)CC=C(C)C**

conformer	shape	ΔE (kJ/mol)
1	C1-C2-C4-C5 -79°; C2-C4-C5-C6 106°	0.00
2	C1-C2-C4-C5 67°; C2-C4-C5-C6 78°	0.06
3	C1-C2-C4-C5 -169°; C2-C4-C5-C6 143°	2.36
4	C1-C2-C4-C5 170°; C2-C4-C5-C6 -137°	2.36

**CC(=O)C/C=C(/C)C(=O)O**

conformer	shape	ΔE (kJ/mol)
1	C1-C2-C4-C5 -180°; C2-C4-C5-C6 -180°; C5-C6-C8-O9 0°; C6-C8-O10-H20 180°	0.00
2	C1-C2-C4-C5 159°; C2-C4-C5-C6 -72°; C5-C6-C8-O9 3°; C6-C8-O10-H20 -179°	0.97
3	C1-C2-C4-C5 -90°; C2-C4-C5-C6 107°; C5-C6-C8-O9 -19°; C6-C8-O10-H20 180°	3.12